**Computed acidities of CCC(N)CCO (isolated molecules, 298.15 K, ±0.4 kcal/mol)**

| ion formed | atom | deprotonation enthalpy (kcal/mol) |
| --- | --- | --- |
| CCC(N)CC[O-] | O | 371.4 |
| CCC([NH-])CCO | N | 378.6 |